**Conformers of C/N=C\C=C/C=O (calculated, gas phase, atoms numbered as in the SMILES, hydrogens last, ±0.1 kcal/mol)**

| conformer | shape | energy above the lowest (kcal/mol) |
| --- | --- | --- |
| 1 | N2-C3-C4-C5 -180°; C4-C5-C6-O7 -180° | 0.00 |
| 2 | N2-C3-C4-C5 -61°; C4-C5-C6-O7 175° | 1.18 |
| 3 | N2-C3-C4-C5 180°; C4-C5-C6-O7 -1° | 1.48 |
| 4 | N2-C3-C4-C5 176°; C4-C5-C6-O7 -9° | 1.50 |
| 5 | N2-C3-C4-C5 174°; C4-C5-C6-O7 -12° | 1.50 |